**Electron affinities of radicals (computed, gas phase, 298.15 K, machine-learned potential, ±0.4 kcal/mol)**

radical: anion; electron affinity (kcal/mol)
- CSC[C](C)C#N: CSC[C-](C)C#N; 37.8